## Conformers of C#C[C@H]1NC[C@H](S)[C@H](Oc2nnco2)[C@H]1/N=C/C1CCCCC1 (computed, gas phase, atoms numbered as in the SMILES, hydrogens last, from a machine-learned potential, ±0.4 kJ/mol)

conformer: shape | relative energy (kJ/mol)
1: C5-C6-S7-H30 -178°; C6-C8-O9-C10 79°; C8-O9-C10-N11 -2°; C8-C15-N16-C17 -120°; N16-C17-C18-C19 -3° | 0.0
2: C5-C6-S7-H30 -64°; C6-C8-O9-C10 157°; C8-O9-C10-N11 4°; C8-C15-N16-C17 -136°; N16-C17-C18-C19 -3° | 2.1
3: C5-C6-S7-H30 173°; C6-C8-O9-C10 160°; C8-O9-C10-N11 1°; C8-C15-N16-C17 -125°; N16-C17-C18-C19 -7° | 3.0
4: C5-C6-S7-H30 54°; C6-C8-O9-C10 74°; C8-O9-C10-N11 0°; C8-C15-N16-C17 -118°; N16-C17-C18-C19 118° | 4.9
5: C5-C6-S7-H30 89°; C6-C8-O9-C10 157°; C8-O9-C10-N11 3°; C8-C15-N16-C17 -137°; N16-C17-C18-C19 -5° | 7.8